Enthalpies of isomers (calculated, gas phase, 298.15 K)

**C8H7NO2 (±0.02 eV)**

| isomer | ΔH relative to the lowest isomer listed (eV) |
| --- | --- |
| N#Cc1ccc(COO)cc1 | 2.865 |
| N#CCc1ccc([C@@H]2CO2)o1 | 2.079 |
| C#Cc1ccc(C(=O)OC)[nH]1 | 1.385 |
| C=Cc1ncccc1C(=O)O | 0.000 |

**C12H21NO (±0.01 eV)**

| isomer | ΔH relative to the lowest isomer listed (eV) |
| --- | --- |
| C=C[C@@]1(NC)CCC[C@H]2OCCC[C@@H]21 | 0.214 |
| C=C[C@@]1(NC)CCC[C@H]2OCCC[C@H]21 | 0.124 |
| C=C[C@@]1(NC)CCC[C@@H]2OCCC[C@@H]21 | 0.089 |
| C=C[C@@]1(NC)CCC[C@@H]2OCCC[C@H]21 | 0.000 |

**C7H6F2O2 (±0.009 eV)**

| isomer | ΔH relative to the lowest isomer listed (eV) |
| --- | --- |
| C#C[C@@H]1COC(=O)[C@@H]1C(F)F | 0.092 |
| C#C[C@@H]1COC(=O)[C@H]1C(F)F | 0.000 |

**C13H11F2NO3S (±0.04 eV)**

| isomer | ΔH relative to the lowest isomer listed (eV) |
| --- | --- |
| CS(=O)(=O)c1c(/C=N\O)c(C(F)F)cc2ccccc12 | 2.584 |
| NC(=O)c1scc([C@@H](O)c2ccccc2C(F)F)c1O | 0.000 |

**C8H4BrClO (±0.02 eV)**

| isomer | ΔH relative to the lowest isomer listed (eV) |
| --- | --- |
| Clc1ccc2cc(Br)oc2c1 | 0.020 |
| Clc1cc2ccc(Br)cc2o1 | 0.000 |

**C11H8F3NO2 (±0.012 eV)**

| isomer | ΔH relative to the lowest isomer listed (eV) |
| --- | --- |
| O=C[C@@H]1NC(=O)[C@@H]1c1ccc(C(F)(F)F)cc1 | 0.014 |
| O=C[C@@H]1NC(=O)[C@H]1c1ccc(C(F)(F)F)cc1 | 0.000 |